Calculated reaction energies (isolated molecules, 298.15 K, ±3 kJ/mol)

| reaction | type | reaction enthalpy (kJ/mol) | Gibbs energy of reaction (kJ/mol) |
| --- | --- | --- | --- |
| OB(O)C(O)Cc1cn[nH]n1 + ClCl (chlorine) -> OB(O)C(O)C(Cl)c1cn[nH]n1 + Cl (hydrogen chloride) | chlorination of a saturated carbon | -89.8 | -87.7 |